Bond dissociation enthalpy by substituent (computed, gas phase, 298.15 K, ±0.02 eV)

substituent,molecule,product,bond dissociation enthalpy (eV)
methylthio,COCNS(=O)(=O)CSC,COC[NH] + CSC[S](=O)=O,3.326
methoxycarbonyl,COCNS(=O)(=O)CC(=O)OC,COC[NH] + COC(=O)C[S](=O)=O,3.356
ethynyl,C#CCS(=O)(=O)NCOC,C#CC[S](=O)=O + COC[NH],3.360
acetyl,COCNS(=O)(=O)CC(C)=O,COC[NH] + CC(=O)C[S](=O)=O,3.375
fluoro,COCNS(=O)(=O)CF,COC[NH] + O=[S](=O)CF,3.382
trifluoromethyl,COCNS(=O)(=O)CC(F)(F)F,COC[NH] + O=[S](=O)CC(F)(F)F,3.400
cyano,COCNS(=O)(=O)CC#N,COC[NH] + N#CC[S](=O)=O,3.475
methylsulfonyl,COCNS(=O)(=O)CS(C)(=O)=O,COC[NH] + CS(=O)(=O)C[S](=O)=O,3.524

substituent,molecule,product,bond dissociation enthalpy (eV)
2-thienyl,C#CCC(O)CC(=O)Cc1cccs1,C#CCC([O])CC(=O)Cc1cccs1 + [H],4.658
ethynyl,C#CCC(=O)CC(O)CC#C,C#CCC(=O)CC([O])CC#C + [H],4.712
acetoxy,C#CCC(O)CC(=O)COC(C)=O,C#CCC([O])CC(=O)COC(C)=O + [H],4.721
methyl,C#CCC(O)CC(=O)CC,C#CCC([O])CC(=O)CC + [H],4.722
H,C#CCC(O)CC(C)=O,C#CCC([O])CC(C)=O + [H],4.725
2-oxopropyl,C#CCC(O)CC(=O)CCC(C)=O,C#CCC([O])CC(=O)CCC(C)=O + [H],4.752

substituent,molecule,product,bond dissociation enthalpy (eV)
4-methylphenyl,Cc1ccc(C2CCC=C2C(F)(F)F)cc1,Cc1ccc(C2CC[C]=C2C(F)(F)F)cc1 + [H],4.984
trimethylsilyl,C[Si](C)(C)C1CCC=C1C(F)(F)F,C[Si](C)(C)C1CC[C]=C1C(F)(F)F + [H],4.987
4-fluorophenyl,Fc1ccc(C2CCC=C2C(F)(F)F)cc1,Fc1ccc(C2CC[C]=C2C(F)(F)F)cc1 + [H],4.990
dimethylphosphino,CP(C)C1CCC=C1C(F)(F)F,CP(C)C1CC[C]=C1C(F)(F)F + [H],4.990
2-furyl,FC(F)(F)C1=CCCC1c1ccco1,FC(F)(F)C1=[C]CCC1c1ccco1 + [H],4.990
phenoxy,FC(F)(F)C1=CCCC1Oc1ccccc1,FC(F)(F)C1=[C]CCC1Oc1ccccc1 + [H],5.002
methylsulfonyl,CS(=O)(=O)C1CCC=C1C(F)(F)F,CS(=O)(=O)C1CC[C]=C1C(F)(F)F + [H],5.003
H,FC(F)(F)C1=CCCC1,FC(F)(F)C1=[C]CCC1 + [H],5.005